Calculated positions (bohr), a relaxed molecule. Atoms in no particular order

atom x y z
H1 3.194 -0.696 3.204
H2 -3.695 0.897 2.917
H3 -4.602 -1.673 0.989
H4 -1.133 -4.712 -0.728
H5 0.161 5.107 -3.313
N6 -1.254 0.307 -2.916
H7 0.850 -1.861 5.252
O8 -3.072 -1.624 -3.073
C9 -0.108 0.441 -0.789
H10 2.045 -4.193 0.155
C11 1.832 2.528 -0.653
O12 2.831 2.909 -5.153
C13 -3.264 -1.054 2.412
H14 0.826 1.347 4.382
H15 -3.504 -2.213 4.101
H16 -3.714 -1.392 -4.752
C17 0.085 -4.028 0.772
H18 3.374 5.691 -2.626
C19 1.992 4.208 -2.976
H20 -0.163 -5.226 2.429
C21 -0.525 -1.285 1.490
H22 1.536 1.680 -5.497
C23 1.202 -0.557 3.696
H24 1.415 3.711 0.987
H25 3.686 1.687 -0.307

SMILES: CC(C)(C)/C(CCO)=N\O